Conformers (calculated, gas phase, atoms numbered as in the SMILES, hydrogens last, ±0.1 kcal/mol)

CN(CC(F)(F)F)C(=O)CC(F)F:

conformer	shape	energy above the lowest (kcal/mol)
1	C1-N2-C3-C4 -77°; N2-C3-C4-F5 -57°; C1-N2-C8-O9 -176°; N2-C8-C10-C11 -105°; C8-C10-C11-F12 67°	0.00
2	C1-N2-C3-C4 87°; N2-C3-C4-F5 60°; C1-N2-C8-O9 1°; N2-C8-C10-C11 -101°; C8-C10-C11-F12 68°	0.32
3	C1-N2-C3-C4 77°; N2-C3-C4-F5 -63°; C1-N2-C8-O9 -177°; N2-C8-C10-C11 -107°; C8-C10-C11-F12 68°	0.38
4	C1-N2-C3-C4 -76°; N2-C3-C4-F5 -59°; C1-N2-C8-O9 -1°; N2-C8-C10-C11 166°; C8-C10-C11-F12 170°	0.52

N#Cc1cc(C(=O)Nc2nnno2)cn1CSC=O:

conformer	shape	energy above the lowest (kcal/mol)
1	C4-C5-C6-O7 178°; C5-C6-N8-C9 -180°; C6-N8-C9-N10 -180°; C14-N15-C16-S17 -96°; N15-C16-S17-C18 85°	0.00
2	C4-C5-C6-O7 12°; C5-C6-N8-C9 -180°; C6-N8-C9-N10 -170°; C14-N15-C16-S17 -91°; N15-C16-S17-C18 83°	0.03
3	C4-C5-C6-O7 27°; C5-C6-N8-C9 35°; C6-N8-C9-N10 176°; C14-N15-C16-S17 -84°; N15-C16-S17-C18 84°	0.90
4	C4-C5-C6-O7 4°; C5-C6-N8-C9 -178°; C6-N8-C9-N10 2°; C14-N15-C16-S17 -91°; N15-C16-S17-C18 84°	2.19

NC(=O)C=C(C1CC1)C1CC1:

conformer	shape	energy above the lowest (kcal/mol)
1	H12-N1-C2-O3 9°; N1-C2-C4-C5 172°; C4-C5-C6-C7 -18°; C4-C5-C9-C10 -137°	0.00
2	H12-N1-C2-O3 3°; N1-C2-C4-C5 -176°; C4-C5-C6-C7 -151°; C4-C5-C9-C10 91°	0.05
3	H12-N1-C2-O3 164°; N1-C2-C4-C5 -28°; C4-C5-C6-C7 -25°; C4-C5-C9-C10 -177°	1.50
4	H12-N1-C2-O3 11°; N1-C2-C4-C5 55°; C4-C5-C6-C7 -76°; C4-C5-C9-C10 42°	3.22

CC(=O)N[C@]1(C)CCc2onnc2C1:

conformer	shape	energy above the lowest (kcal/mol)
1	C1-C2-N4-C5 179°; C2-N4-C5-C6 66°	0.00
2	C1-C2-N4-C5 -177°; C2-N4-C5-C6 179°	1.43
3	C1-C2-N4-C5 -176°; C2-N4-C5-C6 58°	1.62
4	C1-C2-N4-C5 178°; C2-N4-C5-C6 -61°	1.81
5	C1-C2-N4-C5 -179°; C2-N4-C5-C6 -161°	5.12